Deprotonation enthalpies of C#CC1CCC(NS(=O)(=O)c2nnno2)C1C=C, calculated (isolated molecules, 298.15 K, ±0.03 eV):

ion formed	atom	deprotonation enthalpy (eV)
C#CC1CCC([N-]S(=O)(=O)c2nnno2)C1C=C	N	13.928
[C-]#CC1CCC(NS(=O)(=O)c2nnno2)C1C=C	C	15.574